Relaxed molecules: calculated positions (Å); atoms in the order of the SMILES, hydrogens last

## FC(F)(F)[C@H](c1ccccc1)c1cccs1

Bonds of each atom but hydrogen, with their lengths:
F1: C2 1.339
C2: F1 1.339, F3 1.337, F4 1.336, C5 1.524
F3: C2 1.337
F4: C2 1.336
C5: C2 1.524, C6 1.513, C12 1.506, H17 1.091
C6: C5 1.513, C7 1.394, C11 1.396
C7: C6 1.394, C8 1.390, H18 1.082
C8: C7 1.390, C9 1.390, H19 1.081
C9: C8 1.390, C10 1.390, H20 1.080
C10: C9 1.390, C11 1.391, H21 1.080
C11: C6 1.396, C10 1.391, H22 1.080
C12: C5 1.506, C13 1.369, S16 1.720
C13: C12 1.369, C14 1.419, H23 1.079
C14: C13 1.419, C15 1.366, H24 1.079
C15: C14 1.366, S16 1.709, H25 1.076
S16: C12 1.720, C15 1.709

Aromatic bonds: C6:C7, C6:C11, C7:C8, C8:C9, C9:C10, C10:C11, C12:C13, C12:S16, C13:C14, C14:C15, C15:S16

C5 [C@H]: H17, C6, C12 anticlockwise seen from C2

| atom | x (Å) | y (Å) | z (Å) |
| --- | --- | --- | --- |
| F1 | -2.626 | -1.413 | 1.374 |
| C2 | -1.921 | -0.285 | 1.224 |
| F3 | -1.854 | 0.299 | 2.425 |
| F4 | -2.631 | 0.518 | 0.426 |
| C5 | -0.528 | -0.590 | 0.686 |
| C6 | 0.395 | 0.607 | 0.743 |
| C7 | 1.657 | 0.449 | 1.314 |
| C8 | 2.557 | 1.507 | 1.354 |
| C9 | 2.204 | 2.740 | 0.819 |
| C10 | 0.948 | 2.906 | 0.248 |
| C11 | 0.046 | 1.848 | 0.208 |
| C12 | -0.607 | -1.237 | -0.672 |
| C13 | -0.869 | -2.555 | -0.931 |
| C14 | -0.907 | -2.849 | -2.319 |
| C15 | -0.671 | -1.744 | -3.087 |
| S16 | -0.397 | -0.353 | -2.132 |
| H17 | -0.143 | -1.340 | 1.379 |
| H18 | 1.936 | -0.510 | 1.730 |
| H19 | 3.530 | 1.367 | 1.803 |
| H20 | 2.900 | 3.565 | 0.849 |
| H21 | 0.665 | 3.862 | -0.168 |
| H22 | -0.928 | 1.997 | -0.234 |
| H23 | -1.033 | -3.283 | -0.151 |
| H24 | -1.093 | -3.830 | -2.727 |
| H25 | -0.630 | -1.676 | -4.160 |

## O=C1N[C@H](Cl)[C@H]1[SiH3]

Bonds of each atom but hydrogen, with their lengths:
O1: C2 1.197
C2: O1 1.197, N3 1.379, C6 1.539
N3: C2 1.379, C4 1.434, H8 1.006
C4: N3 1.434, Cl5 1.789, C6 1.550, H9 1.086
Cl5: C4 1.789
C6: C2 1.539, C4 1.550, Si7 1.878, H10 1.088
Si7: C6 1.878, H11 1.470, H12 1.476, H13 1.475

Double bond: O1=C2

C4 [C@H]: H9, Cl5, C6 anticlockwise seen from N3

| atom | x (Å) | y (Å) | z (Å) |
| --- | --- | --- | --- |
| O1 | -0.862 | -2.157 | -0.957 |
| C2 | -0.419 | -1.049 | -0.868 |
| N3 | -0.604 | 0.096 | -1.614 |
| C4 | 0.300 | 0.905 | -0.849 |
| Cl5 | 1.768 | 1.418 | -1.734 |
| C6 | 0.514 | -0.301 | 0.101 |
| Si7 | -0.128 | -0.123 | 1.857 |
| H8 | -1.090 | 0.272 | -2.477 |
| H9 | -0.126 | 1.814 | -0.436 |
| H10 | 1.534 | -0.678 | 0.075 |
| H11 | -0.138 | -1.438 | 2.515 |
| H12 | 0.744 | 0.809 | 2.598 |
| H13 | -1.493 | 0.432 | 1.791 |

## CC(=O)Cc1ccc(Cc2ccccc2)cc1

Bonds of each atom but hydrogen, with their lengths:
C1: C2 1.506, H18 1.090, H19 1.090, H20 1.085
C2: C1 1.506, O3 1.211, C4 1.520
O3: C2 1.211
C4: C2 1.520, C5 1.509, H21 1.091, H22 1.088
C5: C4 1.509, C6 1.393, C17 1.394
C6: C5 1.393, C7 1.390, H23 1.083
C7: C6 1.390, C8 1.393, H24 1.084
C8: C7 1.393, C9 1.509, C16 1.394
C9: C8 1.509, C10 1.511, H25 1.092, H26 1.091
C10: C9 1.511, C11 1.392, C15 1.395
C11: C10 1.392, C12 1.393, H27 1.083
C12: C11 1.393, C13 1.389, H28 1.081
C13: C12 1.389, C14 1.392, H29 1.081
C14: C13 1.392, C15 1.389, H30 1.080
C15: C10 1.395, C14 1.389, H31 1.083
C16: C8 1.394, C17 1.389, H32 1.083
C17: C5 1.394, C16 1.389, H33 1.083

Double bond: C2=O3
Aromatic bonds: C5:C6, C5:C17, C6:C7, C7:C8, C8:C16, C10:C11, C10:C15, C11:C12, C12:C13, C13:C14, C14:C15, C16:C17

| atom | x (Å) | y (Å) | z (Å) |
| --- | --- | --- | --- |
| C1 | -3.370 | 0.273 | -2.400 |
| C2 | -3.412 | 1.628 | -1.743 |
| O3 | -4.350 | 1.993 | -1.070 |
| C4 | -2.194 | 2.515 | -1.942 |
| C5 | -1.060 | 2.021 | -1.077 |
| C6 | -1.124 | 2.170 | 0.307 |
| C7 | -0.107 | 1.681 | 1.118 |
| C8 | 0.994 | 1.026 | 0.571 |
| C9 | 2.075 | 0.445 | 1.449 |
| C10 | 2.006 | -1.063 | 1.508 |
| C11 | 3.025 | -1.851 | 0.980 |
| C12 | 2.943 | -3.241 | 1.018 |
| C13 | 1.837 | -3.857 | 1.589 |
| C14 | 0.814 | -3.078 | 2.122 |
| C15 | 0.898 | -1.692 | 2.077 |
| C16 | 1.056 | 0.879 | -0.814 |
| C17 | 0.044 | 1.372 | -1.627 |
| H18 | -3.451 | 0.400 | -3.480 |
| H19 | -2.416 | -0.214 | -2.199 |
| H20 | -4.191 | -0.340 | -2.044 |
| H21 | -1.892 | 2.495 | -2.990 |
| H22 | -2.477 | 3.530 | -1.671 |
| H23 | -1.979 | 2.667 | 0.749 |
| H24 | -0.169 | 1.812 | 2.192 |
| H25 | 3.055 | 0.742 | 1.071 |
| H26 | 1.980 | 0.858 | 2.454 |
| H27 | 3.891 | -1.375 | 0.537 |
| H28 | 3.743 | -3.838 | 0.603 |
| H29 | 1.772 | -4.936 | 1.622 |
| H30 | -0.049 | -3.549 | 2.568 |
| H31 | 0.093 | -1.091 | 2.481 |
| H32 | 1.901 | 0.368 | -1.259 |
| H33 | 0.112 | 1.251 | -2.701 |

## C=C[C@H](O/C=C/CCO)OC(F)(F)F

Bonds of each atom but hydrogen, with their lengths:
C1: C2 1.328, H15 1.084, H16 1.079
C2: C1 1.328, C3 1.491, H17 1.082
C3: C2 1.491, O4 1.404, O10 1.421, H18 1.093
O4: C3 1.404, C5 1.362
C5: O4 1.362, C6 1.335, H19 1.081
C6: C5 1.335, C7 1.499, H20 1.081
C7: C6 1.499, C8 1.524, H21 1.092, H22 1.091
C8: C7 1.524, O9 1.415, H23 1.095, H24 1.088
O9: C8 1.415, H25 0.962
O10: C3 1.421, C11 1.346
C11: O10 1.346, F12 1.317, F13 1.339, F14 1.333
F12: C11 1.317
F13: C11 1.339
F14: C11 1.333

Double bonds: C1=C2, C5=C6

C3 [C@H]: H18, O4, O10 anticlockwise seen from C2
C5=C6 E: O4 and C7 on opposite sides

| atom | x (Å) | y (Å) | z (Å) |
| --- | --- | --- | --- |
| C1 | 0.364 | -3.029 | 0.135 |
| C2 | -0.520 | -2.437 | -0.660 |
| C3 | -0.295 | -1.084 | -1.245 |
| O4 | -1.360 | -0.212 | -0.967 |
| C5 | -1.294 | 0.520 | 0.180 |
| C6 | -0.429 | 0.406 | 1.191 |
| C7 | -0.463 | 1.345 | 2.359 |
| C8 | 0.717 | 2.309 | 2.336 |
| O9 | 0.676 | 3.170 | 1.214 |
| O10 | -0.282 | -1.232 | -2.658 |
| C11 | 0.507 | -0.367 | -3.323 |
| F12 | 0.330 | -0.561 | -4.614 |
| F13 | 1.802 | -0.557 | -3.040 |
| F14 | 0.239 | 0.907 | -3.037 |
| H15 | 1.303 | -2.550 | 0.387 |
| H16 | 0.181 | -4.008 | 0.550 |
| H17 | -1.460 | -2.904 | -0.924 |
| H18 | 0.649 | -0.649 | -0.908 |
| H19 | -2.088 | 1.254 | 0.193 |
| H20 | 0.335 | -0.359 | 1.191 |
| H21 | -0.439 | 0.781 | 3.294 |
| H22 | -1.386 | 1.926 | 2.345 |
| H23 | 1.657 | 1.747 | 2.359 |
| H24 | 0.692 | 2.955 | 3.211 |
| H25 | 0.566 | 2.621 | 0.432 |

## COCc1ccc(-c2ccc(C)cc2)[nH]1

Bonds of each atom but hydrogen, with their lengths:
C1: O2 1.412, H16 1.094, H17 1.093, H18 1.087
O2: C1 1.412, C3 1.418
C3: O2 1.418, C4 1.489, H19 1.089, H20 1.095
C4: C3 1.489, C5 1.375, N15 1.369
C5: C4 1.375, C6 1.420, H21 1.076
C6: C5 1.420, C7 1.379, H22 1.077
C7: C6 1.379, C8 1.460, N15 1.373
C8: C7 1.460, C9 1.400, C14 1.397
C9: C8 1.400, C10 1.387, H23 1.081
C10: C9 1.387, C11 1.396, H24 1.083
C11: C10 1.396, C12 1.502, C13 1.392
C12: C11 1.502, H25 1.089, H26 1.089, H27 1.091
C13: C11 1.392, C14 1.391, H28 1.082
C14: C8 1.397, C13 1.391, H29 1.082
N15: C4 1.369, C7 1.373, H30 1.003

Aromatic bonds: C4:C5, C4:N15, C5:C6, C6:C7, C7:N15, C8:C9, C8:C14, C9:C10, C10:C11, C11:C13, C13:C14

| atom | x (Å) | y (Å) | z (Å) |
| --- | --- | --- | --- |
| C1 | -1.012 | 1.571 | -4.058 |
| O2 | 0.215 | 2.127 | -3.634 |
| C3 | 1.247 | 1.157 | -3.571 |
| C4 | 1.008 | 0.133 | -2.517 |
| C5 | 1.056 | -1.241 | -2.545 |
| C6 | 0.759 | -1.705 | -1.236 |
| C7 | 0.523 | -0.601 | -0.444 |
| C8 | 0.146 | -0.503 | 0.963 |
| C9 | 0.467 | -1.538 | 1.849 |
| C10 | 0.102 | -1.466 | 3.185 |
| C11 | -0.586 | -0.362 | 3.691 |
| C12 | -1.001 | -0.307 | 5.133 |
| C13 | -0.897 | 0.670 | 2.810 |
| C14 | -0.545 | 0.602 | 1.466 |
| N15 | 0.680 | 0.506 | -1.241 |
| H16 | -0.914 | 1.125 | -5.052 |
| H17 | -1.366 | 0.804 | -3.365 |
| H18 | -1.732 | 2.384 | -4.099 |
| H19 | 2.156 | 1.724 | -3.373 |
| H20 | 1.363 | 0.648 | -4.534 |
| H21 | 1.276 | -1.841 | -3.411 |
| H22 | 0.684 | -2.730 | -0.915 |
| H23 | 1.023 | -2.392 | 1.487 |
| H24 | 0.367 | -2.278 | 3.851 |
| H25 | -0.235 | -0.733 | 5.779 |
| H26 | -1.182 | 0.718 | 5.452 |
| H27 | -1.920 | -0.872 | 5.294 |
| H28 | -1.431 | 1.538 | 3.174 |
| H29 | -0.837 | 1.406 | 0.804 |
| H30 | 0.584 | 1.458 | -0.941 |

## COC(=O)COC(=O)CC(C)C

Bonds of each atom but hydrogen, with their lengths:
C1: O2 1.434, H13 1.083, H14 1.087, H15 1.087
O2: C1 1.434, C3 1.337
C3: O2 1.337, O4 1.200, C5 1.514
O4: C3 1.200
C5: C3 1.514, O6 1.413, H16 1.088, H17 1.086
O6: C5 1.413, C7 1.357
C7: O6 1.357, O8 1.203, C9 1.498
O8: C7 1.203
C9: C7 1.498, C10 1.535, H18 1.091, H19 1.089
C10: C9 1.535, C11 1.523, C12 1.523, H20 1.094
C11: C10 1.523, H21 1.089, H22 1.089, H23 1.092
C12: C10 1.523, H24 1.089, H25 1.090, H26 1.091

Double bonds: C3=O4, C7=O8

| atom | x (Å) | y (Å) | z (Å) |
| --- | --- | --- | --- |
| C1 | -3.234 | -2.007 | 2.265 |
| O2 | -2.884 | -0.620 | 2.167 |
| C3 | -1.692 | -0.394 | 1.605 |
| O4 | -0.946 | -1.248 | 1.212 |
| C5 | -1.416 | 1.094 | 1.572 |
| O6 | -0.250 | 1.380 | 0.826 |
| C7 | -0.400 | 1.224 | -0.514 |
| O8 | -1.454 | 0.936 | -1.017 |
| C9 | 0.898 | 1.446 | -1.229 |
| C10 | 1.899 | 0.309 | -0.981 |
| C11 | 1.353 | -1.024 | -1.475 |
| C12 | 3.221 | 0.643 | -1.659 |
| H13 | -4.221 | -2.029 | 2.711 |
| H14 | -2.516 | -2.532 | 2.890 |
| H15 | -3.247 | -2.460 | 1.277 |
| H16 | -2.284 | 1.609 | 1.167 |
| H17 | -1.225 | 1.440 | 2.584 |
| H18 | 1.326 | 2.389 | -0.885 |
| H19 | 0.678 | 1.524 | -2.293 |
| H20 | 2.063 | 0.241 | 0.098 |
| H21 | 2.076 | -1.819 | -1.299 |
| H22 | 0.428 | -1.293 | -0.967 |
| H23 | 1.157 | -0.979 | -2.548 |
| H24 | 3.954 | -0.143 | -1.483 |
| H25 | 3.633 | 1.582 | -1.288 |
| H26 | 3.082 | 0.736 | -2.737 |

## CC(=O)Nc1ncccc1-c1ccc(Cl)cc1

Bonds of each atom but hydrogen, with their lengths:
C1: C2 1.499, H18 1.087, H19 1.085, H20 1.087
C2: C1 1.499, O3 1.215, N4 1.389
O3: C2 1.215
N4: C2 1.389, C5 1.390, H21 1.008
C5: N4 1.390, N6 1.328, C10 1.417
N6: C5 1.328, C7 1.337
C7: N6 1.337, C8 1.382, H22 1.082
C8: C7 1.382, C9 1.392, H23 1.079
C9: C8 1.392, C10 1.386, H24 1.083
C10: C5 1.417, C9 1.386, C11 1.481
C11: C10 1.481, C12 1.398, C17 1.397
C12: C11 1.398, C13 1.389, H25 1.081
C13: C12 1.389, C14 1.389, H26 1.079
C14: C13 1.389, Cl15 1.729, C16 1.388
Cl15: C14 1.729
C16: C14 1.388, C17 1.389, H27 1.080
C17: C11 1.397, C16 1.389, H28 1.081

Double bond: C2=O3
Aromatic bonds: C5:N6, C5:C10, N6:C7, C7:C8, C8:C9, C9:C10, C11:C12, C11:C17, C12:C13, C13:C14, C14:C16, C16:C17

| atom | x (Å) | y (Å) | z (Å) |
| --- | --- | --- | --- |
| C1 | -3.839 | -0.901 | 0.050 |
| C2 | -2.965 | 0.304 | -0.130 |
| O3 | -3.416 | 1.428 | -0.222 |
| N4 | -1.584 | 0.161 | -0.181 |
| C5 | -0.751 | -0.951 | -0.129 |
| N6 | -1.296 | -2.159 | -0.212 |
| C7 | -0.484 | -3.221 | -0.203 |
| C8 | 0.893 | -3.134 | -0.131 |
| C9 | 1.455 | -1.864 | -0.044 |
| C10 | 0.646 | -0.739 | -0.027 |
| C11 | 1.245 | 0.613 | 0.058 |
| C12 | 0.898 | 1.505 | 1.077 |
| C13 | 1.482 | 2.763 | 1.154 |
| C14 | 2.423 | 3.133 | 0.201 |
| Cl15 | 3.146 | 4.701 | 0.281 |
| C16 | 2.790 | 2.264 | -0.817 |
| C17 | 2.198 | 1.009 | -0.883 |
| H18 | -3.771 | -1.546 | -0.822 |
| H19 | -4.854 | -0.541 | 0.183 |
| H20 | -3.519 | -1.496 | 0.901 |
| H21 | -1.126 | 1.055 | -0.266 |
| H22 | -0.976 | -4.183 | -0.265 |
| H23 | 1.505 | -4.023 | -0.136 |
| H24 | 2.528 | -1.739 | 0.032 |
| H25 | 0.172 | 1.212 | 1.823 |
| H26 | 1.213 | 3.451 | 1.940 |
| H27 | 3.520 | 2.572 | -1.551 |
| H28 | 2.468 | 0.332 | -1.681 |